Acidities of C#CC1CCCC(O)O1, computed (gas phase, 298.15 K, ±0.02 eV)

ion formed	atom	deprotonation enthalpy (eV)
C#CC1CCCC([O-])O1	O	15.594
[C-]#CC1CCCC(O)O1	C	16.101